# Calculated electron affinities of radicals (isolated molecules, 298.15 K, from a machine-learned potential, ±2 kJ/mol)

radical: anion; electron affinity (kJ/mol)
O=C(NCOC(=O)c1ccccc1)[C]1OCCCO1: O=C(OCNC(=O)[C-]1OCCCO1)c1ccccc1; 132
N#Cc1ccccc1C[O]: N#Cc1ccccc1C[O-]; 243
[CH2]C(=O)OC(O)CC(=O)Cc1ccncc1: [CH2-]C(=O)OC(O)CC(=O)Cc1ccncc1; 253
CC(=O)OC(O)CC(=O)[CH]c1ccncc1: CC(=O)OC(O)CC(=O)[CH-]c1ccncc1; 269
CC(=O)OC(O)[CH]C(=O)Cc1ccncc1: CC(=O)OC(O)[CH-]C(=O)Cc1ccncc1; 294
C#C[C](C(=O)O)C(=O)O: C#C[C-](C(=O)O)C(=O)O; 326
O=C(OC[N]C(=O)C1OCCCO1)c1ccccc1: O=C(OC[N-]C(=O)C1OCCCO1)c1ccccc1; 333
[C]#CC(C(=O)O)C(=O)O: [C-]#CC(C(=O)O)C(=O)O; 410
CC(CCCO)OP([O])(=O)O: CC(CCCO)OP(=O)([O-])O; 453
C#CC(C([O])=O)C(=O)O: C#CC(C(=O)[O-])C(=O)O; 460